# Calculated conformers of N[C@@H]1C[C@@H]2CCS[C@@H]2[C@@H]1/C=N/O/C=N\O (isolated molecules, atoms numbered as in the SMILES, hydrogens last, ±0.1 kcal/mol)

conformer,shape,relative energy (kcal/mol)
1,H16-N1-C2-C3 -64°; C8-C9-C10-N11 117°; C10-N11-O12-C13 -180°; N11-O12-C13-N14 -180°; C13-N14-O15-H30 180°,0.00
2,H16-N1-C2-C3 173°; C8-C9-C10-N11 124°; C10-N11-O12-C13 178°; N11-O12-C13-N14 180°; C13-N14-O15-H30 -180°,0.46
3,H16-N1-C2-C3 -66°; C8-C9-C10-N11 125°; C10-N11-O12-C13 177°; N11-O12-C13-N14 179°; C13-N14-O15-H30 179°,0.61
4,H16-N1-C2-C3 77°; C8-C9-C10-N11 122°; C10-N11-O12-C13 178°; N11-O12-C13-N14 180°; C13-N14-O15-H30 179°,0.65
5,H16-N1-C2-C3 59°; C8-C9-C10-N11 114°; C10-N11-O12-C13 178°; N11-O12-C13-N14 180°; C13-N14-O15-H30 180°,0.94